Heats of reaction (calculated, isolated molecules, 298.15 K, ±0.6 kcal/mol)

reaction                                                                     reaction enthalpy (kcal/mol)
N#CC1CNCC(Cl)C1 + Cl (hydrogen chloride) -> N#CC1CCCNC1 + ClCl (chlorine)    31.1
C#N (hydrogen cyanide) + CC1CCCNC1 -> N#CC1CCCNC1 + C (methane)              -10.0
NC(=O)C1CCCNC1 -> N#CC1CCCNC1 + O (water)                                    18.6
N#CC1CCCNC1Cl + Cl (hydrogen chloride) -> N#CC1CCCNC1 + ClCl (chlorine)      34.3
N#CC1CCNCC(Cl)C1 + Cl (hydrogen chloride) -> N#CC1CCCNCC1 + ClCl (chlorine)  30.5
NC(=O)C1CCCNCC1 -> N#CC1CCCNCC1 + O (water)                                  17.9
N#CC1CCNC(Cl)CC1 + Cl (hydrogen chloride) -> N#CC1CCCNCC1 + ClCl (chlorine)  35.0
C#N (hydrogen cyanide) + CC1CCCNCC1 -> N#CC1CCCNCC1 + C (methane)            -10.6
N#CC1(Cl)CCCOC1 + Cl (hydrogen chloride) -> N#CC1CCCOC1 + ClCl (chlorine)    26.4
NC(=O)C1CCCOC1 -> N#CC1CCCOC1 + O (water)                                    18.2
N#CC1COCC(Cl)C1 + Cl (hydrogen chloride) -> N#CC1CCCOC1 + ClCl (chlorine)    29.9
C#N (hydrogen cyanide) + CC1CCCOC1 -> N#CC1CCCOC1 + C (methane)              -8.7